Isomers (calculated, gas phase, 298.15 K)

C19H38N2OS (±0.014 eV):

| isomer | enthalpy above the lowest of these (eV) |
| --- | --- |
| CCO[C@@H]1[C@@H](N(C)[C@H]2CCCNCSC2)CCC[C@@H]1C(C)(C)C | 0.168 |
| CCO[C@@H]1[C@@H](N(C)[C@@H]2CCCNCSC2)CCC[C@@H]1C(C)(C)C | 0.073 |
| CCO[C@@H]1[C@H](C(C)(C)C)CCC[C@@H]1N(C)[C@@H]1CCCNCSC1 | 0.018 |
| CCO[C@@H]1[C@H](C(C)(C)C)CCC[C@@H]1N(C)[C@H]1CCCNCSC1 | 0.000 |

C12H16N6OS (±0.04 eV):

| isomer | enthalpy above the lowest of these (eV) |
| --- | --- |
| C#C[C@@H]1CCNC[C@@H]1N[C@@](C=C)(/C=N/O)c1nnsn1 | 4.405 |
| CCOc1nnccc1NCSc1cccnc1NN | 1.004 |
| CC(=O)NC1(CCCc2nncs2)Cc2nn[nH]c2C1 | 0.291 |
| CC(=O)Nc1cnsc1N(C)[C@@H]1CCc2[nH]nnc2C1 | 0.000 |